Computed enthalpies of isomers (gas phase, 298.15 K)

C12H14N2 (±0.03 eV):

| isomer | relative enthalpy (eV) |
| --- | --- |
| Nc1ccc(C#CC2CCCC2)cn1 | 1.701 |
| c1ccc(CCCc2ccn[nH]2)cc1 | 0.789 |
| CC(C)(C)c1ccc2nccnc2c1 | 0.246 |
| C#Cc1cc(C2CC2)nc(C(C)C)n1 | 2.693 |
| CC(C)(C)c1cncc2cnccc12 | 0.461 |
| CCc1nc(Cc2ccccc2)c[nH]1 | 0.156 |
| CC(C)c1nc(-c2ccccc2)c[nH]1 | 0.000 |
| CCc1ccc2cc(NC)cnc2c1 | 0.273 |

C10H15FO2S (±0.01 eV):

| isomer | relative enthalpy (eV) |
| --- | --- |
| CS[C@@]1(F)COC[C@@]2(C)C[C@H](C=O)[C@@H]21 | 0.722 |
| CS[C@@]1(F)COC[C@@]2(C)C[C@@H](C=O)[C@H]21 | 0.172 |
| CS[C@@]1(F)COC[C@@]2(C)C[C@@H](C=O)[C@@H]21 | 0.615 |
| CS[C@@]1(F)COC[C@@]2(C)C[C@H](C=O)[C@H]21 | 0.000 |

C8H15NO (±0.02 eV):

| isomer | relative enthalpy (eV) |
| --- | --- |
| CC(=O)NCC1CCCC1 | 0.000 |
| C[C@@H](CC(N)=O)CC1CC1 | 0.681 |
| CCC[C@@H](N=O)C1CCC1 | 3.427 |
| COC[C@@H]1CCC=C[C@H]1N | 1.468 |

C8H11NO3 (±0.02 eV):

| isomer | relative enthalpy (eV) |
| --- | --- |
| C=C(C)[C@@H]1C(=O)NC(=O)[C@H]1CO | 0.000 |
| CC(=O)O[C@@H]1C[C@@H]1/C=C\C(N)=O | 0.948 |
| COCc1ccc(C(=O)OC)[nH]1 | 0.818 |

C5H6BrNO2 (±0.018 eV):

| isomer | relative enthalpy (eV) |
| --- | --- |
| N#CCCC(=O)[C@@H](O)Br | 0.366 |
| O=[N+]([O-])C1=CCC[C@@H]1Br | 3.128 |
| CC(=O)O[C@@H](Br)CC#N | 0.000 |
| CC(=O)C[C@@](O)(Br)C#N | 0.491 |
| O=[N+]([O-])[C@@H]1CCC=C1Br | 3.129 |

C7H14BClO2 (±0.009 eV):

| isomer | relative enthalpy (eV) |
| --- | --- |
| CC(C)[C@@H]1[C@H](Cl)C[C@@H]1B(O)O | 0.156 |
| CC(C)[C@@H]1[C@@H](B(O)O)C[C@@H]1Cl | 0.055 |
| CC(C)[C@H]1[C@@H](B(O)O)C[C@@H]1Cl | 0.115 |
| CC(C)[C@@H]1[C@@H](Cl)C[C@H]1B(O)O | 0.000 |